Computed enthalpies of isomers of C3H6FNO (isolated molecules, 298.15 K, ±0.007 eV)

isomer: enthalpy above the lowest of these (eV)
OC/N=C\CF: 0.117
OC/N=C/CF: 0.000